Reaction enthalpies from bond strengths, calculated (isolated molecules, 298.15 K, bond dissociation enthalpies in kcal/mol, ±0.5 kcal/mol)

C=CC(O)CC(=O)CC1CO1 + C -> C=CC(O)CC(C)=O + CC1CO1: ΔH 1.6 kcal/mol
  broken: C-C in C=CC(O)CC(=O)CC1CO1 82.4, C-H in C 104.7
  formed: C-C in C=CC(O)CC(C)=O 85.8, C-H in CC1CO1 99.7